Tautomeric equilibria (calculated, gas phase, 298.15 K, ±0.3 kcal/mol)

tautomer A	tautomer B	ΔH (A to B) (kcal/mol)	ΔG (A to B) (kcal/mol)	B at equilibrium (%)
O=C1NCC1CCl	OC1=NCC1CCl	16.1	16.5	<1
O=C1NCC1CCl	OC1=C(CCl)CN1	30.5	30.7	<1
O=C1NCC1CO	OCC1CN=C1O	17.2	17.2	<1
O=C1NCC1CO	OCC1=C(O)NC1	32.0	31.4	<1
O=C1NCC1Oc1ccccc1	OC1=C(Oc2ccccc2)CN1	32.2	32.3	<1
O=C1NCC1Oc1ccccc1	OC1=NCC1Oc1ccccc1	15.6	15.8	<1
O=C1NCC1S	OC1NCC1=S	27.3	27.9	<1
O=C1NCC1S	OC1=NCC1S	15.4	15.9	<1
O=C1NCC1S	OC1=C(S)CN1	28.6	28.8	<1
O=C1NCC1S	OC1NC=C1S	31.0	30.9	<1
O=C1NCC1[N+](=O)[O-]	[O-][N+](O)=C1CN=C1O	28.9	28.8	<1
O=C1NCC1[N+](=O)[O-]	O=[N+]([O-])C1CN=C1O	15.3	15.5	<1
O=C1NCC1[N+](=O)[O-]	O=[N+]([O-])C1=C(O)NC1	21.4	21.9	<1
O=C1NCC1[N+](=O)[O-]	O=C1NCC1=[N+]([O-])O	14.0	14.0	<1
O=C1NCC1[SiH3]	OC1=C([SiH3])CN1	26.6	26.9	<1
O=C1NCC1[SiH3]	OC1=NCC1[SiH3]	15.9	16.5	<1